**Computed reaction enthalpies from bond strengths (gas phase, 298.15 K, bond dissociation enthalpies in kcal/mol, ±0.6 kcal/mol)**

CC(=O)COC(=O)NCS(C)(=O)=O + CCl → C + CC(=O)C(Cl)OC(=O)NCS(C)(=O)=O: ΔH -1.6 kcal/mol
  broken: H-C in CC(=O)COC(=O)NCS(C)(=O)=O 92.3, C-Cl in CCl 83.6
  formed: H-C in C 104.7, C-Cl in CC(=O)C(Cl)OC(=O)NCS(C)(=O)=O 72.8